Computed conformers (isolated molecules, atoms numbered as in the SMILES, hydrogens last, from a machine-learned potential, ±0.4 kJ/mol)

FC(F)(F)O[N@@]1C[C@@H]1c1ccc(C(F)(F)F)cc1:

conformer: shape, relative energy (kJ/mol)
1: F1-C2-O5-N6 -63°; C2-O5-N6-C7 177°; C7-C8-C9-C10 133°; C11-C12-C13-F14 112°, 0.0
2: F1-C2-O5-N6 59°; C2-O5-N6-C7 172°; C7-C8-C9-C10 -46°; C11-C12-C13-F14 -3°, 0.2
3: F1-C2-O5-N6 62°; C2-O5-N6-C7 139°; C7-C8-C9-C10 -51°; C11-C12-C13-F14 112°, 0.9
4: F1-C2-O5-N6 178°; C2-O5-N6-C7 172°; C7-C8-C9-C10 -104°; C11-C12-C13-F14 -28°, 3.0

FC(F)(F)c1ccc(N2CC2)cc1:

1: F1-C2-C5-C6 -151°; C7-C8-N9-C10 56°, 0.0
2: F1-C2-C5-C6 153°; C7-C8-N9-C10 34°, 15.2

FC(F)[C@@H]1C[N@@]1C(F)(F)F:

1: F1-C2-C4-C5 156°; C5-N6-C7-F8 155°, 0.0
2: F1-C2-C4-C5 27°; C5-N6-C7-F8 35°, 5.7

14
FC(F)[C@@H]1C[N@@]1C(F)(F)F conformer 1, 0.0 kJ/mol
F -0.04 1.12 2.40
C 0.35 -0.06 1.87
F -0.08 -1.04 2.71
C -0.29 -0.25 0.53
C 0.34 -1.14 -0.47
N 0.48 0.32 -0.57
C -0.25 0.96 -1.58
F -0.47 2.23 -1.25
F 0.43 0.93 -2.72
F -1.46 0.42 -1.84
H 1.43 -0.08 1.82
H -1.36 -0.14 0.51
H 1.25 -1.65 -0.24
H -0.33 -1.62 -1.17

14
FC(F)[C@@H]1C[N@@]1C(F)(F)F conformer 2, 5.7 kJ/mol
F -1.83 0.38 -1.66
C -0.59 0.91 -1.59
F -0.72 2.21 -1.20
C 0.26 0.18 -0.59
C 0.01 -1.25 -0.28
N -0.41 -0.20 0.64
C 0.34 -0.05 1.83
F 1.66 -0.30 1.69
F -0.12 -0.90 2.75
F 0.22 1.19 2.29
H -0.16 0.90 -2.59
H 1.27 0.54 -0.53
H 0.88 -1.84 -0.01
H -0.81 -1.77 -0.75